Calculated dissociation curves (isolated molecules, molecules kept rigid in the shapes that they have in contact, zero with the same shapes far apart, machine-learned potential, ±0.1 kcal/mol):

FCCC(Br)Br and O=c1cccc[nH]1, Br···C:

| distance (Å) | interaction energy (kcal/mol) |
| --- | --- |
| 3.54 | -5.8 |
| 3.74 | -7.6 |
| 3.94 | -8.0 |
| 4.14 | -7.8 |
| 4.34 | -7.1 |
| 4.64 | -5.9 |
| 4.94 | -4.7 |
| 5.44 | -3.1 |
| 5.94 | -2.1 |
| 6.94 | -1.0 |
| 7.94 | -0.5 |
| 9.94 | -0.2 |

CCC(C)=C=O and OC=O, O···H:

| distance (Å) | interaction energy (kcal/mol) |
| --- | --- |
| 1.49 | -1.7 |
| 1.69 | -6.0 |
| 1.89 | -6.9 |
| 2.09 | -6.4 |
| 2.29 | -5.5 |
| 2.59 | -4.2 |
| 2.89 | -3.0 |
| 3.39 | -1.8 |
| 3.89 | -1.1 |
| 4.89 | -0.5 |
| 5.89 | -0.3 |
| 7.89 | -0.1 |

NC[C@@H](Cl)C=O and FC(F)F, O···C:

| distance (Å) | interaction energy (kcal/mol) |
| --- | --- |
| 2.70 | -2.3 |
| 2.90 | -4.3 |
| 3.10 | -4.8 |
| 3.30 | -4.5 |
| 3.50 | -4.0 |
| 3.80 | -3.1 |
| 4.10 | -2.4 |
| 4.60 | -1.5 |
| 5.10 | -0.9 |
| 6.10 | -0.4 |
| 7.10 | -0.2 |
| 9.10 | -0.1 |